Bond strengths (calculated, gas phase, 298.15 K, ±0.5 kcal/mol)

**O=C(O)c1csc(Cl)n1**

bond: radicals formed; bond dissociation enthalpy (kcal/mol)
C-Cl: O=C(O)c1cs[c]n1 + [Cl]; 93.8
C-C: O=[C]O + Clc1n[c]cs1; 107.5
C-O: O=[C]c1csc(Cl)n1 + [OH]; 110.6
O-H: [O]C(=O)c1csc(Cl)n1 + [H]; 111.4
C-H: O=C(O)c1[c]sc(Cl)n1 + [H]; 120.8

**O=C(O)c1csc(O)n1**

O-H: [O]c1nc(C(=O)O)cs1 + [H]; 81.6
C-C: O=[C]O + Oc1n[c]cs1; 107.7
C-O: O=[C]c1csc(O)n1 + [OH]; 110.0
O-H: [O]C(=O)c1csc(O)n1 + [H]; 110.5
C-O: O=C(O)c1cs[c]n1 + [OH]; 114.2
C-H: O=C(O)c1[c]sc(O)n1 + [H]; 120.6

**O=C(O)c1csc(S)n1**

S-H: O=C(O)c1csc([S])n1 + [H]; 80.1
C-S: O=C(O)c1cs[c]n1 + [SH]; 87.8
C-C: O=[C]O + Sc1n[c]cs1; 107.6
C-O: O=[C]c1csc(S)n1 + [OH]; 110.4
O-H: [O]C(=O)c1csc(S)n1 + [H]; 111.0
C-H: O=C(O)c1[c]sc(S)n1 + [H]; 121.0

**O=C(O)c1csc([N+](=O)[O-])n1**

C-N: O=C(O)c1cs[c]n1 + O=[N+][O-]; 64.9
C-C: O=[C]O + O=[N+]([O-])c1n[c]cs1; 106.9
C-O: O=[C]c1csc([N+](=O)[O-])n1 + [OH]; 110.6
O-H: [O]C(=O)c1csc([N+](=O)[O-])n1 + [H]; 111.9
C-H: O=C(O)c1[c]sc([N+](=O)[O-])n1 + [H]; 120.7

**O=C(O)c1nc(Br)cs1**

C-Br: O=C(O)c1n[c]cs1 + [Br]; 82.1
C-C: O=[C]O + Brc1cs[c]n1; 104.4
C-O: O=[C]c1nc(Br)cs1 + [OH]; 110.4
O-H: [O]C(=O)c1nc(Br)cs1 + [H]; 113.0
C-H: O=C(O)c1nc(Br)[c]s1 + [H]; 120.2

**O=C(O)c1nc(C(F)(F)F)cs1**

C-C: O=[C]O + FC(F)(F)c1cs[c]n1; 104.0
C-O: O=[C]c1nc(C(F)(F)F)cs1 + [OH]; 110.5
C-C: O=C(O)c1n[c]cs1 + F[C](F)F; 110.5
O-H: [O]C(=O)c1nc(C(F)(F)F)cs1 + [H]; 113.2
C-H: O=C(O)c1nc(C(F)(F)F)[c]s1 + [H]; 120.4
C-F: O=C(O)c1nc([C](F)F)cs1 + [F]; 120.5